Conformers (computed, isolated molecules, atoms numbered as in the SMILES, hydrogens last, machine-learned potential, ±0.4 kJ/mol)

CN(C)/C=N/Cc1ccc(F)cc1:

conformer	shape	energy above the lowest (kJ/mol)
1	C1-N2-C4-N5 -156°; C4-N5-C6-C7 -123°; N5-C6-C7-C8 16°	0.00
2	C1-N2-C4-N5 -156°; C4-N5-C6-C7 -125°; N5-C6-C7-C8 -36°	0.10
3	C1-N2-C4-N5 8°; C4-N5-C6-C7 -119°; N5-C6-C7-C8 -163°	0.23
4	C1-N2-C4-N5 -157°; C4-N5-C6-C7 117°; N5-C6-C7-C8 -148°	0.62
5	C1-N2-C4-N5 8°; C4-N5-C6-C7 -116°; N5-C6-C7-C8 -55°	0.89

CNc1ccc(NC(=O)N[C@H]2CNC[C@H]3CCCC[C@H]3C2)cc1:

conformer	shape	energy above the lowest (kJ/mol)
1	C1-N2-C3-C4 -18°; C5-C6-N7-C8 171°; C6-N7-C8-O9 2°; N7-C8-N10-C11 -169°; C8-N10-C11-C12 74°; C14 on C15 axial; C21 on C20 equatorial	0.00
2	C1-N2-C3-C4 163°; C5-C6-N7-C8 -167°; C6-N7-C8-O9 -4°; N7-C8-N10-C11 169°; C8-N10-C11-C12 163°; C14 on C15 axial; C21 on C20 equatorial	1.32
3	C1-N2-C3-C4 19°; C5-C6-N7-C8 158°; C6-N7-C8-O9 6°; N7-C8-N10-C11 -25°; C8-N10-C11-C12 175°; C14 on C15 axial; C21 on C20 equatorial	6.57
4	C1-N2-C3-C4 19°; C5-C6-N7-C8 24°; C6-N7-C8-O9 -3°; N7-C8-N10-C11 170°; C8-N10-C11-C12 164°; C14 on C15 axial; C21 on C20 equatorial	7.89
5	C1-N2-C3-C4 164°; C5-C6-N7-C8 178°; C6-N7-C8-O9 2°; N7-C8-N10-C11 -169°; C8-N10-C11-C12 74°	12.54

CNc1ccc(NC(=O)N[C@H]2CNC[C@H]3CCCC[C@@H]3C2)cc1:

conformer	shape	energy above the lowest (kJ/mol)
1	C1-N2-C3-C4 165°; C5-C6-N7-C8 110°; C6-N7-C8-O9 -172°; N7-C8-N10-C11 -174°; C8-N10-C11-C12 67°; C14 on C15 equatorial; C21 on C20 equatorial	0.00
2	C1-N2-C3-C4 -18°; C5-C6-N7-C8 85°; C6-N7-C8-O9 -160°; N7-C8-N10-C11 -166°; C8-N10-C11-C12 72°; C14 on C15 equatorial; C21 on C20 equatorial	6.25
3	C1-N2-C3-C4 164°; C5-C6-N7-C8 -178°; C6-N7-C8-O9 0°; N7-C8-N10-C11 -170°; C8-N10-C11-C12 73°; C14 on C15 equatorial; C21 on C20 equatorial	7.35
4	C1-N2-C3-C4 -165°; C5-C6-N7-C8 169°; C6-N7-C8-O9 2°; N7-C8-N10-C11 -26°; C8-N10-C11-C12 171°; C14 on C15 equatorial; C21 on C20 equatorial	8.36
5	C1-N2-C3-C4 164°; C5-C6-N7-C8 101°; C6-N7-C8-O9 -165°; N7-C8-N10-C11 -175°; C8-N10-C11-C12 -71°; C14 on C15 equatorial; C21 on C20 equatorial	8.99

CNc1ccc(NC(=O)N[C@H]2CNC[C@@H]3CCCC[C@H]3C2)cc1:

conformer	shape	energy above the lowest (kJ/mol)
1	C1-N2-C3-C4 -165°; C5-C6-N7-C8 -108°; C6-N7-C8-O9 169°; N7-C8-N10-C11 179°; C8-N10-C11-C12 78°; C14 on C15 equatorial; C21 on C20 equatorial	0.00
2	C1-N2-C3-C4 163°; C5-C6-N7-C8 -177°; C6-N7-C8-O9 -2°; N7-C8-N10-C11 171°; C8-N10-C11-C12 160°; C14 on C15 equatorial; C21 on C20 equatorial	5.46
3	C1-N2-C3-C4 17°; C5-C6-N7-C8 -5°; C6-N7-C8-O9 0°; N7-C8-N10-C11 169°; C8-N10-C11-C12 157°; C14 on C15 equatorial; C21 on C20 equatorial	5.51
4	C1-N2-C3-C4 18°; C5-C6-N7-C8 -156°; C6-N7-C8-O9 -7°; N7-C8-N10-C11 171°; C8-N10-C11-C12 -65°; C14 on C15 equatorial; C21 on C20 equatorial	12.25
5	C1-N2-C3-C4 165°; C5-C6-N7-C8 -151°; C6-N7-C8-O9 -5°; N7-C8-N10-C11 172°; C8-N10-C11-C12 -65°; C14 on C15 equatorial; C21 on C20 equatorial	12.52